Conformers (calculated, gas phase, atoms numbered as in the SMILES, hydrogens last, ±0.004 eV)

**NN[C@@H]1SCO[C@@]23CCO[C@H]2[C@@H](C(=O)c2nn[nH]n2)CN[C@H]13**

conformer,shape,relative energy (eV)
1,H23-N1-N2-C3 39°; N1-N2-C3-S4 -67°; C11-C12-C13-O14 110°; C12-C13-C15-N16 155°,0.000
2,H23-N1-N2-C3 -154°; N1-N2-C3-S4 -70°; C11-C12-C13-O14 109°; C12-C13-C15-N16 156°,0.018
3,H23-N1-N2-C3 -155°; N1-N2-C3-S4 -62°; C11-C12-C13-O14 111°; C12-C13-C15-N16 154°,0.062
4,H23-N1-N2-C3 -87°; N1-N2-C3-S4 -173°; C11-C12-C13-O14 109°; C12-C13-C15-N16 -29°,0.064
5,H23-N1-N2-C3 -87°; N1-N2-C3-S4 -173°; C11-C12-C13-O14 111°; C12-C13-C15-N16 153°,0.069

**C=CC[C@@H](C=O)/C=C\F**

conformer,shape,relative energy (eV)
1,C1-C2-C3-C4 -114°; C2-C3-C4-C5 -67°; C3-C4-C5-O6 -6°; C3-C4-C7-C8 141°,0.000
2,C1-C2-C3-C4 119°; C2-C3-C4-C5 169°; C3-C4-C5-O6 118°; C3-C4-C7-C8 98°,0.021
3,C1-C2-C3-C4 -121°; C2-C3-C4-C5 169°; C3-C4-C5-O6 115°; C3-C4-C7-C8 103°,0.028
4,C1-C2-C3-C4 117°; C2-C3-C4-C5 -65°; C3-C4-C5-O6 129°; C3-C4-C7-C8 79°,0.028
5,C1-C2-C3-C4 -121°; C2-C3-C4-C5 62°; C3-C4-C5-O6 113°; C3-C4-C7-C8 82°,0.038

**O=C[C@@H](CCF)c1ccc(C(F)(F)F)cc1**

conformer,shape,relative energy (eV)
1,O1-C2-C3-C4 -6°; C2-C3-C4-C5 -177°; C3-C4-C5-F6 58°; C2-C3-C7-C8 -55°; C9-C10-C11-F12 31°,0.000
2,O1-C2-C3-C4 -9°; C2-C3-C4-C5 -70°; C3-C4-C5-F6 -61°; C2-C3-C7-C8 124°; C9-C10-C11-F12 -31°,0.013
3,O1-C2-C3-C4 -3°; C2-C3-C4-C5 -176°; C3-C4-C5-F6 178°; C2-C3-C7-C8 118°; C9-C10-C11-F12 152°,0.078
4,O1-C2-C3-C4 -8°; C2-C3-C4-C5 -70°; C3-C4-C5-F6 -177°; C2-C3-C7-C8 121°; C9-C10-C11-F12 30°,0.086
5,O1-C2-C3-C4 34°; C2-C3-C4-C5 80°; C3-C4-C5-F6 -56°; C2-C3-C7-C8 -43°; C9-C10-C11-F12 30°,0.112

**C1CC[C@@]2(COC3CCNCC3)CCC[C@@H]2C1**

conformer,shape,relative energy (eV)
1,C3-C4-C5-O6 57°; C4-C5-O6-C7 174°; C5-O6-C7-C8 -79°; C5 on C4 axial; C13 on C4 equatorial; C15 on C16 equatorial; O6 on C7 equatorial,0.000
2,C3-C4-C5-O6 61°; C4-C5-O6-C7 -172°; C5-O6-C7-C8 -161°; C5 on C4 axial; C13 on C4 equatorial; C15 on C16 equatorial; O6 on C7 equatorial,0.002
3,C3-C4-C5-O6 172°; C4-C5-O6-C7 167°; C5-O6-C7-C8 -169°; C5 on C4 axial; C13 on C4 equatorial; C15 on C16 equatorial; O6 on C7 equatorial,0.066
4,C3-C4-C5-O6 61°; C4-C5-O6-C7 -164°; C5-O6-C7-C8 72°; C5 on C4 axial; C13 on C4 equatorial; C15 on C16 equatorial; O6 on C7 equatorial,0.086
5,C3-C4-C5-O6 175°; C4-C5-O6-C7 170°; C5-O6-C7-C8 56°; C5 on C4 axial; C13 on C4 equatorial; C15 on C16 equatorial; O6 on C7 equatorial,0.157

**N#Cc1cc2ccc(C(=O)O)cc2o1**

conformer,shape,relative energy (eV)
1,C7-C8-C9-O10 0°; C8-C9-O11-H18 180°,0.000
2,C7-C8-C9-O10 -179°; C8-C9-O11-H18 -180°,0.007
3,C7-C8-C9-O10 158°; C8-C9-O11-H18 -8°,0.290

**C[S@@](=O)/C=C/C=C/C=C/c1ccncc1**

conformer,shape,relative energy (eV)
1,C1-S2-C4-C5 -119°; C4-C5-C6-C7 -180°; C6-C7-C8-C9 180°; C8-C9-C10-C11 0°,0.000
2,C1-S2-C4-C5 -118°; C4-C5-C6-C7 -178°; C6-C7-C8-C9 -179°; C8-C9-C10-C11 5°,0.001
3,C1-S2-C4-C5 122°; C4-C5-C6-C7 180°; C6-C7-C8-C9 -179°; C8-C9-C10-C11 -178°,0.072
4,C1-S2-C4-C5 -118°; C4-C5-C6-C7 25°; C6-C7-C8-C9 -179°; C8-C9-C10-C11 -177°,0.129
5,C1-S2-C4-C5 -119°; C4-C5-C6-C7 -22°; C6-C7-C8-C9 180°; C8-C9-C10-C11 -2°,0.135